Isomers (computed, isolated molecules, 298.15 K)

C14H17ClF3NO2 (±0.013 eV)

isomer: relative enthalpy (eV)
- Cc1cc(CN[C@@H]2CCC[C@](O)(Cl)O2)cc(F)c1C(F)F: 0.000
- Cc1cc(CN[C@@H]2CCC[C@@](O)(Cl)O2)cc(F)c1C(F)F: 0.034

C8H9BN2O2S (±0.03 eV)

- CNc1cc2scnc2cc1B(O)O: 0.000
- C#C/C(S)=C\n1ccc(B(O)OC)n1: 3.557

C7H14N2O2 (±0.02 eV)

- CC(=O)NCC(C)(C)C(N)=O: 0.000
- CO[C@@H]1CCN[C@H](C(N)=O)C1: 1.276
- COC(=O)N(C)[C@@H]1CCNC1: 1.503
- CC(=O)[C@@H]1CN(CN)CCO1: 2.156
- CON1C[C@@H](N(C)C)CC1=O: 3.457
- OC[C@@H]1CC[C@]2(NO)N[C@@H]2C1: 3.893

C14H15NO (±0.011 eV)

- CC(=O)N[C@H]1C=C[C@H](c2ccccc2)C=C1: 0.000
- CC(=O)N[C@H]1C=C[C@@H](c2ccccc2)C=C1: 0.007

C16H18N6O2 (±0.04 eV)

- CC(=O)Nc1cnnc(C(=O)Nc2ccccc2NC2CCC2)n1: 0.000
- CNc1c(C)nnc(C#N)c1/C=C(\O)c1nccn1/C=C/CCO: 1.587

C7H13NO (±0.018 eV)

- CC[C@@H]1CC(=O)N(C)C1: 0.000
- CC(C)(C)[C@@H]1CC(=O)N1: 0.488
- C1CN[C@@H]2CCO[C@@H]2C1: 0.927
- C=CCCN(C=O)CC: 1.015
- C1CO[C@@H]2CNC[C@@H]2C1: 1.040
- CC(=N)OCC1CCC1: 1.473
- C[C@@H]1CC[C@@H]2OC[C@@H]2N1: 1.677
- CC(=O)CNCC1CC1: 1.701
- NC[C@@H](CC=O)C1CC1: 1.756
- C#CCC[C@@H](CN)CO: 2.429
- C=C[C@@H]1CCN(OC)C1: 3.151
- C=CC[C@@H](CCC)N=O: 3.279